Conformers, calculated (isolated molecules, atoms numbered as in the SMILES, hydrogens last, machine-learned potential, ±0.4 kJ/mol)

**COC(=O)[C@@H](C=O)/C=C\[S@](C)=O**

{"conformer": "1", "shape": "C1-O2-C3-O4 4°; O2-C3-C5-C6 78°; C3-C5-C6-O7 10°; C3-C5-C8-C9 157°; C8-C9-S10-C11 129°", "energy_above_the_lowest_kj_per_mol": 0.00}
{"conformer": "2", "shape": "C1-O2-C3-O4 6°; O2-C3-C5-C6 42°; C3-C5-C6-O7 164°; C3-C5-C8-C9 -63°; C8-C9-S10-C11 112°", "energy_above_the_lowest_kj_per_mol": 2.27}
{"conformer": "3", "shape": "C1-O2-C3-O4 -4°; O2-C3-C5-C6 62°; C3-C5-C6-O7 131°; C3-C5-C8-C9 58°; C8-C9-S10-C11 132°", "energy_above_the_lowest_kj_per_mol": 2.38}
{"conformer": "4", "shape": "C1-O2-C3-O4 0°; O2-C3-C5-C6 11°; C3-C5-C6-O7 117°; C3-C5-C8-C9 82°; C8-C9-S10-C11 -117°", "energy_above_the_lowest_kj_per_mol": 7.75}
{"conformer": "5", "shape": "C1-O2-C3-O4 -1°; O2-C3-C5-C6 168°; C3-C5-C6-O7 128°; C3-C5-C8-C9 97°; C8-C9-S10-C11 -114°", "energy_above_the_lowest_kj_per_mol": 10.18}

**C#C[C@@H]1CCC[C@@H]1C(N)=O**

{"conformer": "1", "shape": "C6-C7-C8-N9 162°; C7-C8-N9-H20 168°", "energy_above_the_lowest_kj_per_mol": 0.00}
{"conformer": "2", "shape": "C6-C7-C8-N9 -61°; C7-C8-N9-H20 -173°", "energy_above_the_lowest_kj_per_mol": 5.24}
{"conformer": "3", "shape": "C6-C7-C8-N9 -169°; C7-C8-N9-H20 25°", "energy_above_the_lowest_kj_per_mol": 7.26}
{"conformer": "4", "shape": "C6-C7-C8-N9 5°; C7-C8-N9-H20 -174°", "energy_above_the_lowest_kj_per_mol": 7.56}